Conformers, computed (isolated molecules, atoms numbered as in the SMILES, hydrogens last, ±0.004 eV)

OB(O)[C@H]1C[C@H]1CCl

conformer	shape	relative energy (eV)
1	H9-O1-B2-O3 -180°; O1-B2-O3-H10 0°; O1-B2-C4-C5 151°; C5-C6-C7-Cl8 -85°	0.000
2	H9-O1-B2-O3 177°; O1-B2-O3-H10 -2°; O1-B2-C4-C5 -109°; C5-C6-C7-Cl8 153°	0.016
3	H9-O1-B2-O3 -174°; O1-B2-O3-H10 2°; O1-B2-C4-C5 4°; C5-C6-C7-Cl8 -81°	0.063
4	H9-O1-B2-O3 0°; O1-B2-O3-H10 0°; O1-B2-C4-C5 -28°; C5-C6-C7-Cl8 -83°	0.117

OB(O)[C@H]1C[C@H]1Cc1ccccc1

conformer	shape	relative energy (eV)
1	H14-O1-B2-O3 0°; O1-B2-O3-H15 -178°; O1-B2-C4-C5 -20°; C5-C6-C7-C8 154°; C6-C7-C8-C9 -100°	0.000
2	H14-O1-B2-O3 1°; O1-B2-O3-H15 -179°; O1-B2-C4-C5 -19°; C5-C6-C7-C8 -87°; C6-C7-C8-C9 88°	0.030
3	H14-O1-B2-O3 -173°; O1-B2-O3-H15 -175°; O1-B2-C4-C5 -4°; C5-C6-C7-C8 154°; C6-C7-C8-C9 77°	0.119
4	H14-O1-B2-O3 7°; O1-B2-O3-H15 -180°; O1-B2-C4-C5 15°; C5-C6-C7-C8 40°; C6-C7-C8-C9 101°	0.145

OB(O)[C@H]1C[C@@H]1Cc1ccccc1

conformer	shape	relative energy (eV)
1	H14-O1-B2-O3 -178°; O1-B2-O3-H15 2°; O1-B2-C4-C5 155°; C5-C6-C7-C8 -151°; C6-C7-C8-C9 -83°	0.000
2	H14-O1-B2-O3 0°; O1-B2-O3-H15 -180°; O1-B2-C4-C5 -32°; C5-C6-C7-C8 87°; C6-C7-C8-C9 -89°	0.012
3	H14-O1-B2-O3 1°; O1-B2-O3-H15 -1°; O1-B2-C4-C5 -32°; C5-C6-C7-C8 -152°; C6-C7-C8-C9 -87°	0.122
4	H14-O1-B2-O3 0°; O1-B2-O3-H15 0°; O1-B2-C4-C5 -33°; C5-C6-C7-C8 87°; C6-C7-C8-C9 -91°	0.130

OB(O)[C@H]1C[C@H]1F

conformer	shape	relative energy (eV)
1	H8-O1-B2-O3 173°; O1-B2-O3-H9 -1°; O1-B2-C4-C5 -55°	0.000
2	H8-O1-B2-O3 3°; O1-B2-O3-H9 -178°; O1-B2-C4-C5 -7°	0.111
3	H8-O1-B2-O3 5°; O1-B2-O3-H9 0°; O1-B2-C4-C5 -9°	0.211

OB(O)[C@H]1C[C@@H]1F

conformer	shape	relative energy (eV)
1	H8-O1-B2-O3 0°; O1-B2-O3-H9 -180°; O1-B2-C4-C5 -34°	0.000
2	H8-O1-B2-O3 0°; O1-B2-O3-H9 -177°; O1-B2-C4-C5 155°	0.083
3	H8-O1-B2-O3 -176°; O1-B2-O3-H9 -178°; O1-B2-C4-C5 -21°	0.164
4	H8-O1-B2-O3 -2°; O1-B2-O3-H9 1°; O1-B2-C4-C5 56°	0.301

OB(O)[C@H]1C[C@H]1Oc1ccccc1

conformer	shape	relative energy (eV)
1	H14-O1-B2-O3 172°; O1-B2-O3-H15 -1°; O1-B2-C4-C5 -44°; C5-C6-O7-C8 158°; C6-O7-C8-C9 -6°	0.000
2	H14-O1-B2-O3 173°; O1-B2-O3-H15 178°; O1-B2-C4-C5 -46°; C5-C6-O7-C8 159°; C6-O7-C8-C9 -7°	0.116
3	H14-O1-B2-O3 3°; O1-B2-O3-H15 -179°; O1-B2-C4-C5 -18°; C5-C6-O7-C8 147°; C6-O7-C8-C9 3°	0.126